Electron affinities of radicals, calculated (gas phase, 298.15 K, ±0.5 kcal/mol):

radical,anion,electron affinity (kcal/mol)
[CH2]S(=O)(=O)c1cc(O)n[nH]1,[CH2-]S(=O)(=O)c1cc(O)n[nH]1,62.9
CS(=O)(=O)c1cc([O])n[nH]1,CS(=O)(=O)c1cc([O-])n[nH]1,62.9
CS(=O)(=O)C1=CC(O)=N[N]1,CS(=O)(=O)c1cc(O)n[n-]1,81.3
[N-]=[N+]=N[CH]C(=O)CC=O,[N-]=[N+]=N[CH-]C(=O)CC=O,53.0
[N-]=[N+]=NCC(=O)[CH]C=O,[N-]=[N+]=NCC(=O)[CH-]C=O,77.3
[CH2]C(=O)C=CC(OC=C)c1cccs1,C=COC(C=CC([CH2-])=O)c1cccs1,55.8
CCCOC(=O)[N]CCN,CCCOC(=O)[N-]CCN,64.2
CCCOC(=O)NCC[NH],CCCOC(=O)NCC[NH-],31.2
CC(C)(C)COC(=O)O[CH]S(C)(=O)=O,CC(C)(C)COC(=O)O[CH-]S(C)(=O)=O,52.9
[CH2]S(=O)(=O)COC(=O)OCC(C)(C)C,[CH2-]S(=O)(=O)COC(=O)OCC(C)(C)C,58.4
CSc1cc([NH])cc(S)c1,CSc1cc([NH-])cc(S)c1,47.3
CSc1cc(N)cc([S])c1,CSc1cc(N)cc([S-])c1,55.7
[CH2]C(=O)NCC(O)O,[CH2-]C(=O)NCC(O)O,51.3
CC(=O)[N]CC(O)O,CC(=O)[N-]CC(O)O,77.4
CC(=O)NCC([O])O,CC(=O)NCC([O-])O,67.8